Reaction energies (calculated, gas phase, 298.15 K, machine-learned potential, ±3 kJ/mol)

reaction: type, heat of reaction (kJ/mol)
CC(=O)c1nc(Cc2ccccc2)c[nH]1 + [H][H] (hydrogen) → CC(O)c1nc(Cc2ccccc2)c[nH]1: hydrogenation of the C=O bond, -40.1
CC(=O)c1nc(Cc2ccccc2)c[nH]1 + O[N+](=O)[O-] (nitric acid) → CC(=O)c1nc(Cc2ccccc2[N+](=O)[O-])c[nH]1 + O (water): nitration of the aromatic ring with nitric acid, -120.9
CC(=O)c1nc(Cc2ccccc2)c[nH]1 + O[N+](=O)[O-] (nitric acid) → CC(=O)c1nc(Cc2ccc([N+](=O)[O-])cc2)c[nH]1 + O (water): nitration of the aromatic ring with nitric acid, -127.5
CC(=O)c1nc(Cc2ccccc2)c[nH]1 + NO (hydroxylamine) → CC(=NO)c1nc(Cc2ccccc2)c[nH]1 + O (water): oxime formation, -41.5
CC(=O)c1nc(Cl)c[nH]1 + O (water) → CC(O)(O)c1nc(Cl)c[nH]1: hydration of the carbonyl group, -3.1
CC(=O)c1nc(Cl)c[nH]1 + C (methane) → CC (ethane) + O=Cc1nc(Cl)c[nH]1: exchange of groups with methane, 46.9
CC(=O)c1nc(Cl)c[nH]1 + CN (methylamine) → CN=C(C)c1nc(Cl)c[nH]1 + O (water): imine formation with methylamine, -11.1
CC(=O)c1nc(Cl)c[nH]1 + CO (methanol) → COC(C)(O)c1nc(Cl)c[nH]1: addition of methanol to the carbonyl group, -25.1
CC(=O)c1nc(F)c[nH]1 + ClCl (chlorine) → O=C(CCl)c1nc(F)c[nH]1 + Cl (hydrogen chloride): chlorination of a saturated carbon, -98.0
CC(=O)c1nc(F)c[nH]1 + C#N (hydrogen cyanide) → CC(O)(C#N)c1nc(F)c[nH]1: addition of hydrogen cyanide to the carbonyl group, -18.4
CC(=O)c1nc(F)c[nH]1 + O (water) → CC(O)(O)c1nc(F)c[nH]1: hydration of the carbonyl group, -1.9
CC(=O)c1nc(F)c[nH]1 + ClCl (chlorine) → CC(=O)c1nc(F)c(Cl)[nH]1 + Cl (hydrogen chloride): chlorination of the aromatic ring, -100.4